Geometry of C=C(C)CC(=O)/C=C(\O)C(C)=O, C9H12O3, calculated (isolated molecules, Å, at the energy minimum):

Rotational constants (GHz): 1.676, 0.487, 0.417

24
C=C(C)CC(=O)/C=C(\O)C(C)=O C9H12O3
H 2.219 0.482 -2.097
O 0.008 -2.379 1.116
H -0.452 -2.758 3.693
H 0.565 3.333 -0.820
C 0.023 2.808 -1.594
H -0.815 3.317 -2.050
C 1.535 0.859 -1.338
O -0.942 0.266 3.186
C 0.374 1.580 -1.979
H -2.001 -2.620 2.897
C -0.351 0.826 -3.052
C -1.283 -2.078 3.511
O 1.201 -1.478 -0.966
H 2.068 1.538 -0.672
C -0.106 -1.099 1.458
H 0.208 0.938 1.067
H -0.721 -0.130 -2.679
H -1.738 -1.769 4.446
H 0.481 -2.378 0.245
C 1.042 -0.327 -0.542
C 0.357 -0.068 0.710
H 0.323 0.600 -3.880
H -1.193 1.399 -3.435
C -0.800 -0.863 2.775